Geometry (calculated, gas phase, Å, at the energy minimum)

18
C6H9NOS
C -1.927 1.935 -1.730
H 2.718 -0.522 1.718
C 2.262 -1.069 0.893
H -2.462 1.043 -2.043
H -2.469 2.819 -2.060
C -0.304 -1.543 0.904
H -0.929 1.946 -2.159
H 2.601 -1.108 -1.018
C -1.441 -0.722 0.697
C -0.986 0.552 0.431
N 0.387 0.518 0.491
H 0.984 1.307 0.315
C 0.815 -0.748 0.772
O 3.006 -0.683 -0.259
H -2.476 -1.012 0.733
H -0.295 -2.595 1.137
H 2.368 -2.136 1.100
S -1.852 2.019 0.077
SMILES: CSc1ccc(CO)[nH]1

14
C5H6FNS
H -1.303 2.495 -1.092
H -0.134 -2.400 -1.159
N 1.023 1.143 0.767
C 0.397 2.231 0.238
H 1.824 1.173 1.371
C 0.383 0.011 0.307
S 0.964 -1.559 0.804
C -0.646 0.414 -0.506
C -0.638 1.848 -0.552
C -0.213 -2.576 -0.089
H 0.049 -3.608 0.128
F 0.855 3.437 0.550
H -1.335 -0.231 -1.021
H -1.226 -2.379 0.253
SMILES: CSc1ccc(F)[nH]1

16
C6H7NO2
H 2.547 1.606 -0.825
H 2.217 2.031 0.855
C -2.340 -0.088 -0.451
C 1.181 0.287 0.166
H -0.325 1.633 -0.488
C 1.082 -1.054 0.492
N -0.060 0.710 -0.193
H 3.242 0.648 0.480
C -0.265 -1.444 0.321
C -0.953 -0.327 -0.106
H -0.696 -2.415 0.485
O -2.773 0.982 -0.820
H -4.002 -0.907 -0.578
H 1.900 -1.673 0.817
C 2.358 1.197 0.168
O -3.113 -1.183 -0.323
SMILES: Cc1ccc(C(=O)O)[nH]1

20
C8H11N
C -1.101 0.468 0.903
N -0.184 -0.552 -0.828
H -1.283 1.174 1.695
C 2.458 1.036 0.439
H 0.467 -0.783 -1.555
C 1.097 1.441 -0.081
H -2.822 -0.968 1.018
H 2.535 0.061 0.895
C 1.650 2.075 1.161
H 1.199 1.788 2.099
H 1.972 3.103 1.100
C -0.036 0.507 0.037
H 1.105 2.064 -0.967
H 3.326 1.361 -0.114
H -1.752 -2.272 -2.375
C -1.909 -0.650 0.545
C -1.319 -1.265 -0.531
C -1.707 -2.477 -1.304
H -1.005 -3.298 -1.149
H -2.690 -2.814 -0.986
SMILES: Cc1ccc(C2CC2)[nH]1

14
C5H7NO
H -1.705 -0.863 0.086
C -0.178 0.606 0.361
H -0.312 2.467 1.354
C 0.170 -1.322 -0.727
H 2.273 -0.982 -1.207
N -0.756 -0.578 -0.062
C -0.954 1.621 1.123
C 1.124 0.584 -0.054
H 0.511 -2.939 -1.645
H -1.807 1.993 0.553
C 1.357 -0.647 -0.752
O -0.237 -2.523 -1.214
H -1.330 1.220 2.065
H 1.844 1.365 0.120
SMILES: Cc1ccc(O)[nH]1

19
C6H9NO2S
H -0.357 3.566 0.479
H -2.904 0.986 -0.047
S 1.207 -1.662 0.803
C -0.789 1.539 -0.060
H -1.716 3.357 -0.623
C 1.429 -2.503 -0.734
H -0.066 3.189 -1.220
C -0.723 2.993 -0.373
H 0.502 -3.004 -0.995
N 0.332 0.801 0.177
H 1.715 -1.782 -1.494
H 1.279 1.137 0.237
C -0.022 -0.487 0.487
O 0.709 -2.616 1.744
H -1.963 -1.479 0.624
C -1.393 -0.588 0.427
O 2.410 -0.917 1.062
C -1.875 0.696 0.078
H 2.225 -3.227 -0.572
SMILES: Cc1ccc(S(C)(=O)=O)[nH]1